## Isomers of C11H14BrN (calculated, gas phase, 298.15 K, ±1 kJ/mol)

isomer: ΔH relative to the lowest isomer listed (kJ/mol)
CN(/C=C/Cc1ccccc1)CBr: 0.0
CN(/C=C\Cc1ccccc1)CBr: 13.2